Reaction thermochemistry, calculated (gas phase, 298.15 K, from a machine-learned potential, ±3 kJ/mol):

reaction                                                                                            reaction enthalpy (kJ/mol)  ΔG (kJ/mol)
NCc1cc(Cc2ccccc2)on1 + nitric acid, O[N+](=O)[O-] -> NCc1cc(Cc2ccc([N+](=O)[O-])cc2)on1 + water, O  -125.1                      -117.9
NCc1cc(Cc2ccccc2)on1 + methane, C -> methylamine, CN + Cc1cc(Cc2ccccc2)on1                          13.9                        5.1
NCc1cc(Cc2ccccc2)on1 + chlorine, ClCl -> NC(Cl)c1cc(Cc2ccccc2)on1 + hydrogen chloride, Cl           -137.6                      -133.2
NCc1cc(Cc2ccccc2)on1 + chlorine, ClCl -> NCc1cc(C(Cl)c2ccccc2)on1 + hydrogen chloride, Cl           -108.6                      -105.4
NCc1cc(Cc2ccccc2)on1 + nitric acid, O[N+](=O)[O-] -> NCc1cc(Cc2ccccc2[N+](=O)[O-])on1 + water, O    -116.5                      -107.6
NCc1cc(Cc2ccccc2)on1 + chlorine, ClCl -> NCc1noc(Cc2ccccc2)c1Cl + hydrogen chloride, Cl             -108.9                      -105.2
NCc1cc(Cc2ccccc2)on1 + chlorine, ClCl -> NCc1cc(Cc2cccc(Cl)c2)on1 + hydrogen chloride, Cl           -120.3                      -116.8
NCc1cc(Cc2ccccc2)on1 + methane, C -> Cc1cc(CN)no1 + toluene, Cc1ccccc1                              8.9                         -5.1
NCc1cc(Cl)on1 + chlorine, ClCl -> NC(Cl)c1cc(Cl)on1 + hydrogen chloride, Cl                         -131.8                      -128.8
NCc1cc(Cl)on1 + nitric acid, O[N+](=O)[O-] -> NCc1noc(Cl)c1[N+](=O)[O-] + water, O                  -96.3                       -88.0
NCc1cc(Cl)on1 + chlorine, ClCl -> NCc1noc(Cl)c1Cl + hydrogen chloride, Cl                           -102.6                      -101.0
NCc1cc(O)no1 + nitric acid, O[N+](=O)[O-] -> NCc1onc(O)c1[N+](=O)[O-] + water, O                    -111.5                      -102.5
NCc1cc(O)no1 + chlorine, ClCl -> NC(Cl)c1cc(O)no1 + hydrogen chloride, Cl                           -131.0                      -127.6
NCc1cc(O)no1 + chlorine, ClCl -> NCc1onc(O)c1Cl + hydrogen chloride, Cl                             -101.4                      -99.7
NCc1cc(O)no1 + methane, C -> methylamine, CN + Cc1cc(O)no1                                          13.2                        4.9
NCc1cc(O)on1 + methane, C -> methylamine, CN + Cc1cc(O)on1                                          13.4                        5.8
NCc1cc(O)on1 + nitric acid, O[N+](=O)[O-] -> NCc1noc(O)c1[N+](=O)[O-] + water, O                    -133.9                      -123.1
NCc1cc(O)on1 + chlorine, ClCl -> NCc1noc(O)c1Cl + hydrogen chloride, Cl                             -102.4                      -100.7
NCc1cc(O)on1 + chlorine, ClCl -> NC(Cl)c1cc(O)on1 + hydrogen chloride, Cl                           -135.2                      -131.6
Nc1cc(-c2ccccc2)no1 + chlorine, ClCl -> Nc1onc(-c2ccccc2)c1Cl + hydrogen chloride, Cl               -105.6                      -103.1
Nc1cc(-c2ccccc2)no1 + nitric acid, O[N+](=O)[O-] -> Nc1onc(-c2ccccc2)c1[N+](=O)[O-] + water, O      -124.1                      -117.3
Nc1cc(-c2ccccc2)no1 + chlorine, ClCl -> Nc1cc(-c2ccc(Cl)cc2)no1 + hydrogen chloride, Cl             -123.1                      -121.2
Nc1cc(-c2ccccc2)no1 + nitric acid, O[N+](=O)[O-] -> Nc1cc(-c2ccccc2[N+](=O)[O-])no1 + water, O      -105.0                      -99.0
Nc1cc(-c2ccccc2)on1 + chlorine, ClCl -> Nc1cc(-c2cccc(Cl)c2)on1 + hydrogen chloride, Cl             -121.7                      -119.5
Nc1cc(-c2ccccc2)on1 + nitric acid, O[N+](=O)[O-] -> Nc1cc(-c2ccc([N+](=O)[O-])cc2)on1 + water, O    -125.1                      -119.4
Nc1cc(-c2ccccc2)on1 + chlorine, ClCl -> Nc1cc(-c2ccc(Cl)cc2)on1 + hydrogen chloride, Cl             -122.2                      -120.3
Nc1cc(-c2ccccc2)on1 + nitric acid, O[N+](=O)[O-] -> Nc1cc(-c2cccc([N+](=O)[O-])c2)on1 + water, O    -125.3                      -119.2
Nc1cc(Br)no1 + chlorine, ClCl -> Nc1onc(Br)c1Cl + hydrogen chloride, Cl                             -103.8                      -102.1
Nc1cc(Br)no1 + nitric acid, O[N+](=O)[O-] -> Nc1onc(Br)c1[N+](=O)[O-] + water, O                    -118.7                      -113.0
Nc1cc(Br)no1 + hydrogen chloride, Cl -> Nc1cc(Cl)no1 + hydrogen bromide, Br                         4.2                         4.3
Nc1cc(C2CC2)no1 + chlorine, ClCl -> Nc1cc(C2CC2Cl)no1 + hydrogen chloride, Cl                       -117.5                      -115.6
Nc1cc(C2CC2)no1 + hydrogen, [H][H] -> CCCc1cc(N)on1                                                 -150.1                      -119.0
Nc1cc(C2CC2)no1 + hydrogen, [H][H] -> CC(C)c1cc(N)on1                                               -155.6                      -123.0
Nc1cc(C2CC2)no1 + chlorine, ClCl -> Nc1onc(C2CC2)c1Cl + hydrogen chloride, Cl                       -109.2                      -107.6
Nc1cc(C2CC2)no1 + chlorine, ClCl -> Nc1cc(C2(Cl)CC2)no1 + hydrogen chloride, Cl                     -116.4                      -113.1
Nc1cc(C2CC2)no1 + nitric acid, O[N+](=O)[O-] -> Nc1onc(C2CC2)c1[N+](=O)[O-] + water, O              -135.9                      -130.7
Nc1cc(C2CC2)on1 + hydrogen, [H][H] -> CC(C)c1cc(N)no1                                               -157.5                      -124.2
Nc1cc(C2CC2)on1 + chlorine, ClCl -> Nc1cc(C2(Cl)CC2)on1 + hydrogen chloride, Cl                     -109.0                      -105.9
Nc1cc(C2CC2)on1 + chlorine, ClCl -> Nc1noc(C2CC2)c1Cl + hydrogen chloride, Cl                       -109.8                      -106.9
Nc1cc(C2CC2)on1 + chlorine, ClCl -> Nc1cc(C2CC2Cl)on1 + hydrogen chloride, Cl                       -119.5                      -117.1
Nc1cc(C2CC2)on1 + hydrogen, [H][H] -> CCCc1cc(N)no1                                                 -153.4                      -120.9
Nc1cc(C2CC2)on1 + nitric acid, O[N+](=O)[O-] -> Nc1noc(C2CC2)c1[N+](=O)[O-] + water, O              -128.1                      -120.5
Nc1cc(C=O)no1 + nitric acid, O[N+](=O)[O-] -> Nc1onc(C=O)c1[N+](=O)[O-] + water, O                  -105.3                      -101.4
Nc1cc(C=O)no1 + methanol, CO -> COC(O)c1cc(N)on1                                                    -43.0                       9.2
Nc1cc(C=O)no1 + hydroxylamine, NO -> Nc1cc(C=NO)no1 + water, O                                      -61.0                       -55.2
Nc1cc(C=O)no1 + methylamine, CN -> CN=Cc1cc(N)on1 + water, O                                        -30.1                       -24.6
Nc1cc(C=O)no1 + hydrogen cyanide, C#N -> N#CC(O)c1cc(N)on1                                          -45.2                       -0.4
Nc1cc(C=O)no1 + water, O -> Nc1cc(C(O)O)no1                                                         -22.0                       24.2
Nc1cc(C=O)no1 + chlorine, ClCl -> Nc1onc(C=O)c1Cl + hydrogen chloride, Cl                           -98.0                       -96.5
Nc1cc(CO)no1 -> Nc1cc(C=O)no1 + hydrogen, [H][H]                                                    71.8                        37.9
Nc1cc(CO)no1 + chlorine, ClCl -> Nc1cc(C(O)Cl)no1 + hydrogen chloride, Cl                           -135.0                      -130.6
Nc1cc(CO)no1 + nitric acid, O[N+](=O)[O-] -> Nc1onc(CO)c1[N+](=O)[O-] + water, O                    -141.9                      -132.7
Nc1cc(CO)no1 + chlorine, ClCl -> Nc1onc(CO)c1Cl + hydrogen chloride, Cl                             -107.5                      -106.5
Nc1cc(Cc2ccccc2)no1 + chlorine, ClCl -> Nc1cc(Cc2ccccc2Cl)no1 + hydrogen chloride, Cl               -124.7                      -121.0
Nc1cc(Cc2ccccc2)no1 + chlorine, ClCl -> Nc1cc(C(Cl)c2ccccc2)no1 + hydrogen chloride, Cl             -111.6                      -108.7
Nc1cc(Cc2ccccc2)no1 + nitric acid, O[N+](=O)[O-] -> Nc1cc(Cc2ccc([N+](=O)[O-])cc2)no1 + water, O    -129.1                      -122.3
Nc1cc(Cc2ccccc2)no1 + nitric acid, O[N+](=O)[O-] -> Nc1cc(Cc2ccccc2[N+](=O)[O-])no1 + water, O      -120.0                      -111.8
Nc1cc(Cc2ccccc2)no1 + chlorine, ClCl -> Nc1onc(Cc2ccccc2)c1Cl + hydrogen chloride, Cl               -110.6                      -107.4